Reaction thermochemistry, calculated (isolated molecules, 298.15 K, ±0.5 to 1.3 kcal/mol):

reaction	type	reaction enthalpy (kcal/mol)	Gibbs energy of reaction (kcal/mol)
CC#CC(C)=CCC(=O)O + [H][H] = CC#CC(C)CCC(=O)O	hydrogenation of the C=C bond	-25.5	-16.2
CC#CC(C)=CCC(=O)O + BrBr = CC#CC(C)(Br)C(Br)CC(=O)O	addition of bromine to the C=C bond	-22.6	-10.2
CC#CC(C)=CCC(=O)O + Br = CC#CC(C)(Br)CCC(=O)O	addition of hydrogen bromide to the C=C bond	-13.3	-1.9
CC#CC(C)=CCC(=O)O = CC#CC(C)=CC + O=C=O	loss of carbon dioxide	-5.5	-16.5
CC(=O)c1ccc2cc(C(F)F)cnc2c1CCO = CC(=O)c1ccc2cc(C(F)F)cnc2c1CC=O + [H][H]	loss of hydrogen from the alcohol	17.8	8.2
CC(=O)c1ccc2cc(C(F)F)cnc2c1CCO = C=Cc1c(C(C)=O)ccc2cc(C(F)F)cnc12 + O	loss of water	10.8	-1.5
CC(=O)c1ccc2cc(C(F)F)cnc2c1CCO + C = CC(=O)c1ccc2cc(C(F)F)cnc2c1C + CCO	exchange of groups with methane	5.7	2.4
CC(=O)c1ccc2cc(C(F)F)cnc2c1CCO + NO = CC(=NO)c1ccc2cc(C(F)F)cnc2c1CCO + O	oxime formation	-11.6	-10.1
O=[N+]([O-])CN=CCBr + C = C=NC[N+](=O)[O-] + CCBr	exchange of groups with methane	6.5	4.4
O=[N+]([O-])CN=CCBr + [H][H] = O=[N+]([O-])CNCCBr	hydrogenation of the C=N bond	-28.7	-19.4
O=[N+]([O-])CN=CCBr + ClCl = O=[N+]([O-])C(Cl)N=CCBr + Cl	chlorination of a saturated carbon	-26.9	-26.1
O=[N+]([O-])CN=CCBr + 3 [H][H] = NCN=CCBr + 2 O	reduction of the nitro group with hydrogen	-109.1	-105.6
NC1CC([N+](=O)[O-])CCC1CO + ClCl = NC1CC([N+](=O)[O-])CC(Cl)C1CO + Cl	chlorination of a saturated carbon	-28.9	-27.9
NC1CC([N+](=O)[O-])CCC1CO = NC1CC([N+](=O)[O-])CCC1C=O + [H][H]	loss of hydrogen from the alcohol	18.8	9.9
NC1CC([N+](=O)[O-])CCC1CO = C=C1CCC([N+](=O)[O-])CC1N + O	loss of water	9.6	-2.0
NC1CC([N+](=O)[O-])CCC1CO + C = CC1CCC([N+](=O)[O-])CC1N + CO	exchange of groups with methane	7.9	5.5
CC(=O)c1cccnc1S(C)(=O)=O + ClCl = CC(=O)c1cccnc1S(=O)(=O)CCl + Cl	chlorination of a saturated carbon	-22.6	-21.8
CC(=O)c1cccnc1S(C)(=O)=O + CN = CN=C(C)c1cccnc1S(C)(=O)=O + O	imine formation with methylamine	-3.2	-1.6
CC(=O)c1cccnc1S(C)(=O)=O + C = CC=O + Cc1cccnc1S(C)(=O)=O	exchange of groups with methane	4.2	1.9
CC(=O)c1cccnc1S(C)(=O)=O + [H][H] = CC(O)c1cccnc1S(C)(=O)=O	hydrogenation of the C=O bond	-18.7	-8.9
CC(c1ccccn1)c1ccc(OC(F)(F)F)c2c1NCCCN2 + ClCl = CC(c1ccc(Cl)cn1)c1ccc(OC(F)(F)F)c2c1NCCCN2 + Cl	chlorination of the aromatic ring	-28.4	-27.6
CC(c1ccccn1)c1ccc(OC(F)(F)F)c2c1NCCCN2 + O[N+](=O)[O-] = CC(c1ccccn1)c1cc([N+](=O)[O-])c(OC(F)(F)F)c2c1NCCCN2 + O	nitration of the aromatic ring with nitric acid	-25.5	-23.7
CC(c1ccccn1)c1ccc(OC(F)(F)F)c2c1NCCCN2 + O[N+](=O)[O-] = CC(c1ccc(OC(F)(F)F)c2c1NCCCN2)c1ncccc1[N+](=O)[O-] + O	nitration of the aromatic ring with nitric acid	-25.7	-23.7
O=CC(CC1CC1)[N+](=O)[O-] + C = CC=O + O=[N+]([O-])CCC1CC1	exchange of groups with methane	0.5	-1.5
O=CC(CC1CC1)[N+](=O)[O-] + [H][H] = CC(C)CC(C=O)[N+](=O)[O-]	opening of the three-membered ring with hydrogen	-37.4	-29.5
O=CC(CC1CC1)[N+](=O)[O-] + ClCl = O=CC(C(Cl)C1CC1)[N+](=O)[O-] + Cl	chlorination of a saturated carbon	-27.1	-26.3
O=CC(CC1CC1)[N+](=O)[O-] + CO = COC(O)C(CC1CC1)[N+](=O)[O-]	addition of methanol to the carbonyl group	-16.3	-2.6
NC1CCCC(S)O1 + ClCl = NC1OC(S)CCC1Cl + Cl	chlorination of a saturated carbon	-26.9	-26.4
NC1CCCC(S)O1 + ClCl = NC1CCC(Cl)C(S)O1 + Cl	chlorination of a saturated carbon	-29.5	-28.7